## Reaction thermochemistry, calculated (gas phase, 298.15 K, machine-learned potential, ±4 kJ/mol)

reaction	ΔH (kJ/mol)
O=[N+]([O-])c1ccc(BCB(O)O)cc1 + nitric acid, O[N+](=O)[O-] → O=[N+]([O-])c1ccc(BCB(O)O)cc1[N+](=O)[O-] + water, O	-82.5
O=[N+]([O-])c1ccc(BCB(O)O)cc1 + 3 hydrogen, [H][H] → Nc1ccc(BCB(O)O)cc1 + 2 water, O	-470.3
O=[N+]([O-])c1ccc(BCB(O)O)cc1 + chlorine, ClCl → O=[N+]([O-])c1ccc(BC(Cl)B(O)O)cc1 + hydrogen chloride, Cl	-112.3
O=[N+]([O-])c1ccc(BCB(O)O)cc1 + chlorine, ClCl → O=[N+]([O-])c1ccc(BCB(O)O)cc1Cl + hydrogen chloride, Cl	-94.3
O=[N+]([O-])c1ccc(BCB(O)O)cc1 + chlorine, ClCl → O=[N+]([O-])c1ccc(BCB(O)O)c(Cl)c1 + hydrogen chloride, Cl	-113.5